Computed proton affinities of OCc1cc(O)c(CO)o1 (isolated molecules, 298.15 K, ±0.5 kcal/mol)

ion formed,atom,proton affinity (kcal/mol)
OCc1cc([OH2+])c(CO)o1,O,192.3